## Bond lengths and angles (computed, isolated molecules, atoms numbered as in the SMILES, hydrogens last)

### Cc1cc2cccc(C(C)(C)C)c2[nH]1

bond: length (Å)
- C1-C2: 1.488
- C2:C3: 1.365
- C3:C4: 1.433
- C4:C5: 1.399
- C5:C6: 1.380
- C6:C7: 1.405
- C7:C8: 1.390
- C8-C9: 1.525
- C9-C10: 1.528
- C9-C11: 1.534
- C9-C12: 1.534
- C8:C13: 1.408
- C13:N14: 1.381
- N14:C2: 1.379
- C13:C4: 1.414
- C1-H15: 1.087
- C1-H16: 1.091
- C1-H17: 1.091
- C3-H18: 1.077
- C5-H19: 1.081
- C6-H20: 1.081
- C7-H21: 1.079
- C10-H22: 1.091
- C10-H23: 1.090
- C10-H24: 1.090
- C11-H25: 1.091
- C11-H26: 1.089
- C11-H27: 1.090
- C12-H28: 1.090
- C12-H29: 1.089
- C12-H30: 1.091
- N14-H31: 1.001

angle: value (degrees)
- C1-C2-C3: 130.6
- C1-C2-N14: 120.6
- C3-C2-N14: 108.7
- C2-C3-C4: 107.4
- C3-C4-C5: 133.0
- C3-C4-C13: 107.3
- C5-C4-C13: 119.7
- C4-C5-C6: 118.2
- C5-C6-C7: 121.1
- C6-C7-C8: 122.9
- C7-C8-C9: 122.6
- C7-C8-C13: 115.1
- C9-C8-C13: 122.3
- C8-C9-C10: 111.9

### CCNS(=O)(=O)c1cccc(S)c1

bond: length (Å)
- C1-C2: 1.515
- C2-N3: 1.463
- N3-S4: 1.631
- S4=O5: 1.426
- S4=O6: 1.425
- S4-C7: 1.768
- C7:C8: 1.391
- C8:C9: 1.389
- C9:C10: 1.390
- C10:C11: 1.396
- C11-S12: 1.761
- C11:C13: 1.394
- C13:C7: 1.390
- C1-H14: 1.088
- C1-H15: 1.088
- C1-H16: 1.090
- C2-H17: 1.088
- C2-H18: 1.095
- N3-H19: 1.011
- C8-H20: 1.080
- C9-H21: 1.081
- C10-H22: 1.082
- S12-H23: 1.336
- C13-H24: 1.081

angle: value (degrees)
- C1-C2-N3: 109.5
- C2-N3-S4: 119.3
- N3-S4-O5: 106.9
- N3-S4-O6: 105.8
- N3-S4-C7: 105.8
- O5-S4-O6: 122.4
- O5-S4-C7: 107.0
- O6-S4-C7: 107.8
- S4-C7-C8: 119.4
- S4-C7-C13: 118.9
- C8-C7-C13: 121.7
- C7-C8-C9: 118.6
- C8-C9-C10: 120.6
- C9-C10-C11: 120.3

### O=C(CC(F)F)OCC(F)(F)F

bond: length (Å)
- O1=C2: 1.201
- C2-C3: 1.504
- C3-C4: 1.506
- C4-F5: 1.357
- C4-F6: 1.358
- C2-O7: 1.345
- O7-C8: 1.421
- C8-C9: 1.508
- C9-F10: 1.331
- C9-F11: 1.332
- C9-F12: 1.336
- C3-H13: 1.090
- C3-H14: 1.087
- C4-H15: 1.087
- C8-H16: 1.087
- C8-H17: 1.087

angle: value (degrees)
- O1-C2-C3: 125.3
- O1-C2-O7: 123.5
- C3-C2-O7: 111.2
- C2-C3-C4: 110.9
- C3-C4-F5: 109.1
- C3-C4-F6: 109.4
- F5-C4-F6: 107.3
- C2-O7-C8: 114.0
- O7-C8-C9: 106.6
- C8-C9-F10: 112.0
- C8-C9-F11: 111.9
- C8-C9-F12: 109.1
- F10-C9-F11: 107.8
- F10-C9-F12: 108.0

### COc1ccc([C@H]2O[C@H]2c2ccc(Cl)cc2)cc1

bond: length (Å)
- C1-O2: 1.414
- O2-C3: 1.359
- C3:C4: 1.397
- C4:C5: 1.382
- C5:C6: 1.398
- C6-C7: 1.483
- C7-O8: 1.428
- O8-C9: 1.426
- C9-C10: 1.485
- C10:C11: 1.394
- C11:C12: 1.388
- C12:C13: 1.389
- C13-Cl14: 1.732
- C13:C15: 1.387
- C15:C16: 1.391
- C6:C17: 1.386
- C17:C18: 1.395
- C18:C3: 1.391
- C9-C7: 1.479
- C16:C10: 1.391
- C1-H19: 1.091
- C1-H20: 1.085
- C1-H21: 1.091
- C4-H22: 1.080
- C5-H23: 1.083
- C7-H24: 1.086
- C9-H25: 1.086
- C11-H26: 1.082
- C12-H27: 1.080
- C15-H28: 1.080
- C16-H29: 1.080
- C17-H30: 1.080
- C18-H31: 1.079

angle: value (degrees)
- C1-O2-C3: 116.8
- O2-C3-C4: 115.7
- O2-C3-C18: 124.5
- C4-C3-C18: 119.8
- C3-C4-C5: 119.9
- C4-C5-C6: 120.9
- C5-C6-C7: 119.1
- C5-C6-C17: 118.7
- C7-C6-C17: 122.1
- C6-C7-O8: 118.0
- C6-C7-C9: 122.4
- O8-C7-C9: 58.7
- C7-O8-C9: 62.4
- O8-C9-C10: 117.4